Calculated conformers (isolated molecules, atoms numbered as in the SMILES, hydrogens last, ±0.004 eV)

**NC(=O)c1ccncc1Cl**

| conformer | shape | energy above the lowest (eV) |
| --- | --- | --- |
| 1 | H11-N1-C2-O3 173°; N1-C2-C4-C5 -159° | 0.000 |
| 2 | H11-N1-C2-O3 -8°; N1-C2-C4-C5 52° | 0.081 |

**NC(=O)c1cnccc1CO**

| conformer | shape | energy above the lowest (eV) |
| --- | --- | --- |
| 1 | H12-N1-C2-O3 -167°; N1-C2-C4-C5 35°; C8-C9-C10-O11 104°; C9-C10-O11-H19 70°; hydrogen bond O11-H···O3 1.92 Å | 0.000 |
| 2 | H12-N1-C2-O3 165°; N1-C2-C4-C5 -30°; C8-C9-C10-O11 129°; C9-C10-O11-H19 81°; hydrogen bond O11-H···O3 1.97 Å | 0.061 |
| 3 | H12-N1-C2-O3 -4°; N1-C2-C4-C5 -150°; C8-C9-C10-O11 105°; C9-C10-O11-H19 -58°; hydrogen bond N1-H···O11 1.95 Å | 0.093 |
| 4 | H12-N1-C2-O3 163°; N1-C2-C4-C5 -29°; C8-C9-C10-O11 10°; C9-C10-O11-H19 -175° | 0.122 |

**NC(=O)c1cnccc1N**

| conformer | shape | energy above the lowest (eV) |
| --- | --- | --- |
| 1 | H11-N1-C2-O3 -160°; N1-C2-C4-C5 17°; C8-C9-N10-H16 13°; hydrogen bond N10-H···O3 1.92 Å | 0.000 |
| 2 | H11-N1-C2-O3 -13°; N1-C2-C4-C5 -154°; C8-C9-N10-H16 -153° | 0.187 |

**NCc1ccncc1CN**

| conformer | shape | energy above the lowest (eV) |
| --- | --- | --- |
| 1 | H11-N1-C2-C3 -65°; N1-C2-C3-C4 107°; C7-C8-C9-N10 108°; C8-C9-N10-H20 180° | 0.000 |
| 2 | H11-N1-C2-C3 174°; N1-C2-C3-C4 -24°; C7-C8-C9-N10 -109°; C8-C9-N10-H20 -63° | 0.049 |
| 3 | H11-N1-C2-C3 -60°; N1-C2-C3-C4 106°; C7-C8-C9-N10 91°; C8-C9-N10-H20 59° | 0.050 |
| 4 | H11-N1-C2-C3 -50°; N1-C2-C3-C4 110°; C7-C8-C9-N10 -79°; C8-C9-N10-H20 -48° | 0.084 |
| 5 | H11-N1-C2-C3 57°; N1-C2-C3-C4 90°; C7-C8-C9-N10 84°; C8-C9-N10-H20 59° | 0.093 |

**NCc1ccncc1CO**

| conformer | shape | energy above the lowest (eV) |
| --- | --- | --- |
| 1 | H11-N1-C2-C3 -62°; N1-C2-C3-C4 110°; C7-C8-C9-O10 -105°; C8-C9-O10-H20 -57°; hydrogen bond O10-H···N1 1.94 Å | 0.000 |
| 2 | H11-N1-C2-C3 173°; N1-C2-C3-C4 -131°; C7-C8-C9-O10 -146°; C8-C9-O10-H20 -76°; hydrogen bond O10-H···N1 1.94 Å | 0.096 |
| 3 | H11-N1-C2-C3 58°; N1-C2-C3-C4 -100°; C7-C8-C9-O10 105°; C8-C9-O10-H20 -59°; hydrogen bond N1-H···O10 2.22 Å | 0.123 |
| 4 | H11-N1-C2-C3 59°; N1-C2-C3-C4 -92°; C7-C8-C9-O10 113°; C8-C9-O10-H20 179°; hydrogen bond N1-H···O10 2.25 Å | 0.142 |
| 5 | H11-N1-C2-C3 -174°; N1-C2-C3-C4 98°; C7-C8-C9-O10 -107°; C8-C9-O10-H20 56°; hydrogen bond N1-H···O10 2.20 Å | 0.145 |

**NCc1ccncc1O**

| conformer | shape | energy above the lowest (eV) |
| --- | --- | --- |
| 1 | H10-N1-C2-C3 69°; N1-C2-C3-C4 -139°; C7-C8-O9-H17 162°; hydrogen bond O9-H···N1 1.87 Å | 0.000 |
| 2 | H10-N1-C2-C3 -56°; N1-C2-C3-C4 111°; C7-C8-O9-H17 2° | 0.198 |
| 3 | H10-N1-C2-C3 73°; N1-C2-C3-C4 8°; C7-C8-O9-H17 1° | 0.220 |
| 4 | H10-N1-C2-C3 -59°; N1-C2-C3-C4 -1°; C7-C8-O9-H17 -1° | 0.230 |
| 5 | H10-N1-C2-C3 -59°; N1-C2-C3-C4 0°; C7-C8-O9-H17 179° | 0.288 |